# Conformers of C=C(/C=C/c1ccccc1)c1ccncc1, calculated (isolated molecules, atoms numbered as in the SMILES, hydrogens last, ±0.004 eV)

conformer: shape | ΔE (eV)
1: C1-C2-C3-C4 -172°; C3-C4-C5-C6 -6°; C1-C2-C11-C12 55° | 0.000
2: C1-C2-C3-C4 -37°; C3-C4-C5-C6 166°; C1-C2-C11-C12 148° | 0.061
3: C1-C2-C3-C4 -34°; C3-C4-C5-C6 -17°; C1-C2-C11-C12 -137° | 0.119